Geometry, computed (gas phase, Å, at the energy minimum):

46
C15H23FN4O2S
C -0.3173 -0.9011 -3.6557
H -1.9823 1.5600 -0.0109
C 0.4384 -0.4761 -2.3848
H 2.4649 0.8246 1.2333
N -1.6905 -2.7003 3.1609
H -1.6829 -2.1365 1.1836
H -0.0171 1.6092 -2.6370
N 2.5388 0.3750 -3.5058
C -1.4867 -1.8071 2.1937
C 0.4439 1.3618 -0.5753
C -1.0253 -1.0361 4.7548
H -0.8588 -0.7720 5.7888
N -0.8967 0.4390 1.3441
H -1.6192 -3.0572 5.1836
C -2.0880 0.6951 0.6357
H 2.1637 2.7086 2.7279
C 0.4339 0.4592 0.6660
H -1.3261 -1.1869 -3.3518
H -0.5402 2.2747 2.2538
H 1.5067 3.0712 1.1408
C -0.1633 0.8413 -1.8793
C 1.3628 2.4567 2.0339
C -0.8275 -0.1063 3.7414
H -0.8414 -1.6829 -1.1436
H 1.4380 0.3728 2.5794
O 0.1456 2.8045 2.6757
C 0.2259 -1.5564 -1.3215
H 1.1347 -1.7702 -4.7993
C 1.4792 0.9810 1.6748
F -2.5124 -0.3633 -0.2022
C -1.0571 -0.4970 2.4274
H -1.2370 0.6794 -1.7859
C -1.4533 -2.3118 4.4167
H -0.3103 -2.4976 -4.9331
C 1.9214 -0.3607 -2.6647
H -0.0261 2.3149 -0.3190
H 2.5990 -0.9873 -2.0976
S 1.0723 -1.2074 0.2308
O 1.6662 1.1973 -4.2491
H 1.4957 1.5875 -0.7643
H -0.5035 0.9014 3.9614
H 2.2799 1.6723 -4.8135
H -2.8972 0.8372 1.3471
N 0.3194 -2.0609 -4.2749
H 0.6314 -2.5084 -1.6643
H -0.4013 -0.0411 -4.3223

Structure: NC[C@@]1(/C=N\O)CC[C@@](CCO)(N(CF)c2cccnc2)SC1